Computed isomers (isolated molecules, 298.15 K):

**C7H13NO (±0.4 kcal/mol)**

isomer	relative enthalpy (kcal/mol)
C=C(C)[C@H](CCC)N=O	74.4
CN(C)C/C=C/CC=O	46.1
C=CN1CC[C@H](CO)C1	35.3
C1CN[C@H]2COC[C@H]2C1	26.0
C[C@H]1CCN(C)C(=O)C1	1.3
CCN1C[C@H](C)CC1=O	0.0

**C11H15N5O3 (±0.3 kcal/mol)**

isomer	relative enthalpy (kcal/mol)
N#C[C@H]1CC[C@H](N)N[C@@H]1Oc1cnc(CO)c(O)n1	4.2
N#C[C@H]1CC[C@@H](N)N[C@H]1Oc1cnc(CO)c(O)n1	1.6
N#C[C@H]1CC[C@@H](N)N[C@@H]1Oc1cnc(CO)c(O)n1	0.0
N#C[C@H]1CC[C@H](N)N[C@H]1Oc1cnc(CO)c(O)n1	0.0

**C9H10BNO3 (±0.6 kcal/mol)**

isomer	relative enthalpy (kcal/mol)
O=[N+]([O-])c1ccc(CB[C@H]2CO2)cc1	170.0
OB(O)/C=C/C=N/Oc1ccccc1	50.2
O=C(/C=C\B(O)O)Cc1ccncc1	12.4
Nc1ccc(CC(=C=O)B(O)O)cc1	4.4
N#Cc1ccc(C[C@H](O)B(O)O)cc1	2.8
N#Cc1ccc([C@H](O)CB(O)O)cc1	0.0

**C12H10FN (±0.6 kcal/mol)**

isomer	relative enthalpy (kcal/mol)
C#CCC[C@H](C#N)c1ccc(F)cc1	46.8
C#CCC[C@H](F)c1ccc(C#N)cc1	44.9
N#CC/C=C/C=C/c1ccc(F)cc1	27.7
Fc1cnccc1Cc1ccccc1	6.3
Fc1cccnc1Cc1ccccc1	4.4
Cc1ccc(-c2ncccc2F)cc1	2.2
Cc1cccnc1-c1ccc(F)cc1	1.4
Fc1ncccc1Cc1ccccc1	0.0